## Computed conformers (gas phase, atoms numbered as in the SMILES, hydrogens last, ±0.1 kcal/mol)

### CC(C)[C@H]1CC[C@@H](C#N)CC1

conformer,shape,relative energy (kcal/mol)
1,C1-C2-C4-C5 57°; C2 on C4 equatorial; C8 on C7 axial,0.00
2,C1-C2-C4-C5 67°; C2 on C4 equatorial; C8 on C7 axial,0.01
3,C1-C2-C4-C5 180°; C2 on C4 axial; C8 on C7 equatorial,1.45
4,C1-C2-C4-C5 -78°; C2 on C4 axial; C8 on C7 equatorial,4.86
5,C1-C2-C4-C5 178°,5.73

### C[S@@](=O)CO/C=C\c1ccc([N+](=O)[O-])cc1

conformer,shape,relative energy (kcal/mol)
1,C1-S2-C4-O5 -48°; S2-C4-O5-C6 -74°; C4-O5-C6-C7 172°; C6-C7-C8-C9 -175°; C10-C11-N12-O13 180°,0.00
2,C1-S2-C4-O5 -47°; S2-C4-O5-C6 -75°; C4-O5-C6-C7 170°; C6-C7-C8-C9 -174°; C10-C11-N12-O13 0°,0.01
3,C1-S2-C4-O5 62°; S2-C4-O5-C6 76°; C4-O5-C6-C7 -166°; C6-C7-C8-C9 173°; C10-C11-N12-O13 -179°,1.00
4,C1-S2-C4-O5 61°; S2-C4-O5-C6 75°; C4-O5-C6-C7 -161°; C6-C7-C8-C9 168°; C10-C11-N12-O13 -180°,1.02
5,C1-S2-C4-O5 175°; S2-C4-O5-C6 77°; C4-O5-C6-C7 -175°; C6-C7-C8-C9 177°; C10-C11-N12-O13 0°,1.21